## Deprotonation enthalpies, calculated (isolated molecules, 298.15 K, ±0.02 eV)

### CS(=O)(=O)C1NC(C=O)CC1C#N

ion formed,atom,deprotonation enthalpy (eV)
CS(=O)(=O)C1NC(C=O)C[C-]1C#N,C,15.043
CS(=O)(=O)C1N[C-](C=O)CC1C#N,C,15.071
[CH2-]S(=O)(=O)C1NC(C=O)CC1C#N,C,15.383
CS(=O)(=O)[C-]1NC(C=O)CC1C#N,C,15.436

### N#CCCC(=O)C=CO

ion formed,atom,deprotonation enthalpy (eV)
N#CCCC(=O)C=C[O-],O,14.368
N#CC[CH-]C(=O)C=CO,C,14.908
N#C[CH-]CC(=O)C=CO,C,15.653

### O=C(Cc1ccncc1)C(O)c1ccc(Cl)cc1

ion formed,atom,deprotonation enthalpy (eV)
O=C([CH-]c1ccncc1)C(O)c1ccc(Cl)cc1,C,14.296
O=C(Cc1ccncc1)[C-](O)c1ccc(Cl)cc1,C,14.674
O=C(Cc1ccncc1)C([O-])c1ccc(Cl)cc1,O,15.073